## Electron affinities of radicals, computed (isolated molecules, 298.15 K, machine-learned potential, ±0.6 kcal/mol)

| radical | anion | electron affinity (kcal/mol) |
| --- | --- | --- |
| [CH2]C(=O)c1coc([N+](=O)[O-])n1 | [CH2-]C(=O)c1coc([N+](=O)[O-])n1 | 60.1 |
| [CH2]S(=O)(=O)c1cnc(N(C)Cc2nnon2)c(F)c1C | [CH2-]S(=O)(=O)c1cnc(N(C)Cc2nnon2)c(F)c1C | 63.2 |
| C=CCC=NOC(=O)[CH]C#CC | C=CCC=NOC(=O)[CH-]C#CC | 47.8 |
| [CH2]C(=O)OC1CCC(C(N)=O)CC1 | [CH2-]C(=O)OC1CCC(C(N)=O)CC1 | 46.6 |
| CC(=O)OC1CC[C](C(N)=O)CC1 | CC(=O)OC1CC[C-](C(N)=O)CC1 | 35.9 |
| CC(=O)OC1CCC(C([NH])=O)CC1 | CC(=O)OC1CCC(C([NH-])=O)CC1 | 70.5 |
| C[Si](C)(C)C1=NC2=C(CC([N+](=O)[O-])C(COc3cnon3)CC2)[N]1 | C[Si](C)(C)c1nc2c([n-]1)CC([N+](=O)[O-])C(COc1cnon1)CC2 | 72.2 |
| [C]#Cc1nccc(NC(C)=O)n1 | [C-]#Cc1nccc(NC(C)=O)n1 | 82.6 |
| C#Cc1nccc([N]C(C)=O)n1 | C#Cc1nccc([N-]C(C)=O)n1 | 80.2 |
| C#Cc1nccc(NC([CH2])=O)n1 | C#Cc1nccc(NC([CH2-])=O)n1 | 56.3 |